Reaction enthalpies from bond strengths (calculated, isolated molecules, 298.15 K, bond dissociation enthalpies in kJ/mol, ±2 kJ/mol)

Nc1ccnc(S)n1 + hydrogen fluoride (F) -> Nc1ccnc(F)n1 + hydrogen sulfide (S): ΔH 11.3 kJ/mol
  broken: C-S in Nc1ccnc(S)n1 364.5, F-H in hydrogen fluoride (F) 570.3
  formed: C-F in Nc1ccnc(F)n1 543.0, S-H in hydrogen sulfide (S) 380.5